Computed positions (Å), relaxed molecules. Atoms in the order of the SMILES, hydrogens last

atom x y z
C1 -1.126 0.613 4.076
C2 -1.229 0.086 2.673
O3 -2.086 0.437 1.896
C4 -0.170 -0.933 2.267
N5 -0.161 -1.183 0.849
C6 -1.114 -2.150 0.334
C7 0.376 -0.197 0.084
O8 0.978 0.747 0.578
C9 0.218 -0.327 -1.418
N10 0.921 0.756 -2.040
C11 1.007 0.836 -3.387
C12 1.773 2.016 -3.929
O13 0.496 -0.002 -4.115
H14 -0.967 -0.199 4.786
H15 -0.258 1.270 4.134
H16 -2.022 1.170 4.333
H17 0.807 -0.568 2.583
H18 -0.368 -1.867 2.796
H19 -0.860 -2.429 -0.683
H20 -2.131 -1.758 0.360
H21 -1.063 -3.048 0.946
H22 -0.843 -0.310 -1.679
H23 0.610 -1.286 -1.765
H24 1.337 1.432 -1.422
H25 1.112 2.595 -4.568
H26 2.589 1.644 -4.545
H27 2.173 2.657 -3.147

Bonds of each atom but hydrogen, with their lengths:
C1: C2 1.502, H14 1.090, H15 1.090, H16 1.086
C2: C1 1.502, O3 1.209, C4 1.525
O3: C2 1.209
C4: C2 1.525, N5 1.440, H17 1.090, H18 1.092
N5: C4 1.440, C6 1.452, C7 1.359
C6: N5 1.452, H19 1.085, H20 1.090, H21 1.088
C7: N5 1.359, O8 1.224, C9 1.516
O8: C7 1.224
C9: C7 1.516, N10 1.433, H22 1.093, H23 1.093
N10: C9 1.433, C11 1.352, H24 1.006
C11: N10 1.352, C12 1.508, O13 1.222
C12: C11 1.508, H25 1.087, H26 1.088, H27 1.087
O13: C11 1.222

Double bonds: C2=O3, C7=O8, C11=O13

SMILES: CC(=O)CN(C)C(=O)CNC(C)=O

---

atom x y z
C1 -0.536 -2.158 -2.601
C2 0.304 -1.227 -1.781
O3 0.993 -0.340 -2.212
O4 0.182 -1.503 -0.464
C5 0.888 -0.611 0.420
C6 0.996 -1.334 1.746
C7 0.147 0.693 0.545
C8 0.819 1.907 0.519
C9 0.097 3.083 0.687
N10 -1.225 3.122 0.870
C11 -1.863 1.948 0.886
C12 -1.231 0.721 0.734
H13 -0.267 -2.062 -3.646
H14 -1.584 -1.891 -2.469
H15 -0.410 -3.183 -2.262
H16 1.875 -0.421 -0.002
H17 0.004 -1.548 2.140
H18 1.525 -0.710 2.464
H19 1.536 -2.270 1.621
H20 1.888 1.944 0.353
H21 0.602 4.040 0.668
H22 -2.935 1.993 1.031
H23 -1.806 -0.194 0.754

Bonds of each atom but hydrogen, with their lengths:
C1: C2 1.498, H13 1.083, H14 1.090, H15 1.087
C2: C1 1.498, O3 1.203, O4 1.351
O3: C2 1.203
O4: C2 1.351, C5 1.441
C5: O4 1.441, C6 1.514, C7 1.505, H16 1.090
C6: C5 1.514, H17 1.089, H18 1.088, H19 1.088
C7: C5 1.505, C8 1.388, C12 1.391
C8: C7 1.388, C9 1.390, H20 1.082
C9: C8 1.390, N10 1.335, H21 1.082
N10: C9 1.335, C11 1.336
C11: N10 1.336, C12 1.389, H22 1.083
C12: C7 1.391, C11 1.389, H23 1.081

Double bond: C2=O3
Aromatic bonds: C7:C8, C7:C12, C8:C9, C9:N10, N10:C11, C11:C12

SMILES: CC(=O)O[C@H](C)c1ccncc1

---

atom x y z
C1 0.908 4.538 1.173
O2 0.362 3.352 1.715
C3 0.651 2.191 1.070
C4 1.417 2.102 -0.085
C5 1.648 0.848 -0.658
C6 1.132 -0.317 -0.103
C7 1.343 -1.648 -0.769
C8 0.149 -2.040 -1.655
O9 -0.109 -1.066 -2.644
C10 -1.083 -2.283 -0.844
C11 -2.332 -1.758 -0.879
C12 -3.052 -2.369 0.199
C13 -2.186 -3.218 0.799
O14 -0.973 -3.181 0.176
C15 0.361 -0.201 1.061
C16 0.124 1.031 1.643
H17 0.576 5.344 1.818
H18 1.999 4.502 1.167
H19 0.546 4.711 0.158
H20 1.842 2.980 -0.547
H21 2.253 0.786 -1.554
H22 1.493 -2.431 -0.026
H23 2.227 -1.610 -1.405
H24 0.409 -2.951 -2.198
H25 -0.153 -0.214 -2.198
H26 -2.690 -1.035 -1.589
H27 -4.075 -2.197 0.486
H28 -2.265 -3.892 1.631
H29 -0.057 -1.091 1.516
H30 -0.468 1.120 2.542

Bonds of each atom but hydrogen, with their lengths:
C1: O2 1.414, H17 1.084, H18 1.092, H19 1.091
O2: C1 1.414, C3 1.359
C3: O2 1.359, C4 1.389, C16 1.397
C4: C3 1.389, C5 1.398, H20 1.079
C5: C4 1.398, C6 1.390, H21 1.083
C6: C5 1.390, C7 1.503, C15 1.401
C7: C6 1.503, C8 1.538, H22 1.090, H23 1.090
C8: C7 1.538, O9 1.412, C10 1.495, H24 1.092
O9: C8 1.412, H25 0.963
C10: C8 1.495, C11 1.355, O14 1.363
C11: C10 1.355, C12 1.433, H26 1.075
C12: C11 1.433, C13 1.353, H27 1.076
C13: C12 1.353, O14 1.364, H28 1.074
O14: C10 1.363, C13 1.364
C15: C6 1.401, C16 1.383, H29 1.083
C16: C3 1.397, C15 1.383, H30 1.080

Aromatic bonds: C3:C4, C3:C16, C4:C5, C5:C6, C6:C15, C10:C11, C10:O14, C11:C12, C12:C13, C13:O14, C15:C16

SMILES: COc1ccc(C[C@H](O)c2ccco2)cc1

---

atom x y z
C1 1.256 3.183 -0.119
C2 0.786 1.929 -0.205
C3 0.262 1.224 0.939
C4 -0.218 -0.041 0.905
C5 -0.260 -0.830 -0.279
C6 -0.294 -1.494 -1.288
C7 -0.339 -2.306 -2.497
C8 -0.720 -0.611 2.186
O9 -0.735 -0.025 3.240
O10 -1.165 -1.873 2.052
H11 1.259 3.714 0.823
H12 1.645 3.697 -0.985
H13 0.789 1.407 -1.153
H14 0.247 1.731 1.896
H15 -0.247 -1.684 -3.384
H16 0.473 -3.031 -2.504
H17 -1.280 -2.851 -2.556
H18 -1.460 -2.141 2.930

Bonds of each atom but hydrogen, with their lengths:
C1: C2 1.342, H11 1.081, H12 1.080
C2: C1 1.342, C3 1.442, H13 1.082
C3: C2 1.442, C4 1.353, H14 1.083
C4: C3 1.353, C5 1.423, C8 1.489
C5: C4 1.423, C6 1.208
C6: C5 1.208, C7 1.457
C7: C6 1.457, H15 1.087, H16 1.089, H17 1.089
C8: C4 1.489, O9 1.206, O10 1.345
O9: C8 1.206
O10: C8 1.345, H18 0.964

Double bonds: C1=C2, C3=C4, C8=O9
Triple bond: C5#C6

SMILES: C=C/C=C(\C#CC)C(=O)O